Vibrations (calculated, gas phase, harmonic)

CC(=O)[C@H](CC[C@H]1CCC[C@H](C#N)C1)[C@H]1CCC[C@@H](C(=O)O)C1, C19H29NO3

Harmonic vibrations (cm^-1): 10, 26, 28, 33, 49, 58, 86, 90, 102, 111, 121, 134, 137, 166, 202, 206, 243, 253, 270, 284, 305, 320, 329, 352, 360, 384, 395, 437, 442, 453, 469, 514, 540, 544, 590, 596, 610, 644, 669, 688, 745, 752, 782, 805, 820, 824, 852, 871, 885, 891, 908, 909, 926, 956, 960, 971, 972, 986, 1004, 1008, 1030, 1059, 1069, 1075, 1088, 1100, 1109, 1126, 1127, 1132, 1136, 1158, 1162, 1170, 1178, 1190, 1198, 1217, 1236, 1253, 1265, 1284, 1290, 1297, 1304, 1305, 1307, 1328, 1332, 1336, 1347, 1357, 1359, 1365, 1378, 1379, 1381, 1385, 1387, 1394, 1398, 1401, 1413, 1417, 1421, 1429, 1472, 1483, 1484, 1485, 1488, 1490, 1494, 1495, 1498, 1505, 1507, 1513, 1766, 1811, 2286, 2995, 3005, 3010, 3011, 3020, 3025, 3026, 3027, 3029, 3034, 3035, 3038, 3039, 3042, 3046, 3062, 3065, 3071, 3076, 3080, 3084, 3087, 3090, 3093, 3096, 3097, 3109, 3160, 3771
Zero-point energy: 12.476 eV
Entropy at 298.15 K (vibrations below 60 cm^-1 counted as 60): 677.9 J/(mol K)
Rotational constants (GHz): 0.499, 0.102, 0.094

CC(=O)/C(CCO[C@H]1c2ccccc2[C@H]2[C@H]1CC[C@H]2C=O)=N/O, C18H21NO4

Harmonic vibrations (cm^-1): 4, 16, 31, 44, 53, 62, 65, 79, 117, 126, 137, 165, 200, 207, 222, 237, 248, 282, 292, 325, 335, 390, 402, 409, 422, 459, 473, 501, 507, 542, 575, 610, 614, 629, 651, 679, 682, 726, 739, 745, 770, 796, 840, 860, 874, 893, 896, 913, 939, 949, 962, 986, 994, 1000, 1001, 1012, 1028, 1042, 1050, 1065, 1073, 1089, 1098, 1122, 1140, 1157, 1160, 1161, 1174, 1194, 1214, 1229, 1248, 1248, 1268, 1274, 1275, 1302, 1319, 1327, 1333, 1335, 1344, 1360, 1370, 1374, 1396, 1400, 1410, 1417, 1421, 1432, 1471, 1471, 1477, 1486, 1492, 1503, 1513, 1533, 1625, 1657, 1690, 1745, 1772, 2929, 3009, 3010, 3019, 3028, 3054, 3055, 3058, 3060, 3076, 3077, 3109, 3129, 3134, 3152, 3169, 3172, 3176, 3190, 3204, 3833
Zero-point energy: 9.895 eV
Entropy at 298.15 K (vibrations below 60 cm^-1 counted as 60): 644.2 J/(mol K)
Rotational constants (GHz): 0.386, 0.172, 0.141